## Computed tautomers (gas phase, 298.15 K, ±0.4 kcal/mol)

| tautomer A | tautomer B | ΔH (A to B) (kcal/mol) | ΔG (A to B) (kcal/mol) | B at equilibrium (%) |
| --- | --- | --- | --- | --- |
| C=CN1CCC=C1O | C=CN1CCCC1=O | -27.4 | -27.1 | >99 |